Distorted molecules: computed positions (Å) and forces (kcal/mol/Å, ±0.2); atoms in the order of the SMILES, hydrogens last

FCC1C=COC=C1

Energy above the relaxed shape: 151.2 kcal/mol

| atom | x (Å) | y (Å) | z (Å) | Fx (kcal/mol/Å) | Fy (kcal/mol/Å) | Fz (kcal/mol/Å) |
| --- | --- | --- | --- | --- | --- | --- |
| F1 | -1.258 | -2.351 | 0.901 | -19.4 | -35.9 | -20.8 |
| C2 | 0.006 | -1.818 | 0.620 | -182.7 | 112.8 | 176.1 |
| C3 | -0.478 | -0.103 | 0.532 | 201.1 | -167.9 | 24.5 |
| C4 | -1.275 | 0.145 | -0.471 | 128.0 | 198.6 | -207.6 |
| C5 | -0.806 | 1.121 | -1.450 | 23.6 | -71.5 | 100.0 |
| O6 | 0.572 | 1.712 | -1.389 | -86.5 | -42.7 | -15.8 |
| C7 | 1.337 | 1.166 | -0.400 | 34.6 | 22.0 | 43.8 |
| C8 | 0.884 | 0.254 | 0.610 | 166.2 | 173.4 | -75.2 |
| H9 | 0.322 | -2.021 | -0.222 | 80.0 | -58.5 | -182.8 |
| H10 | 0.399 | -1.984 | 1.557 | 56.5 | -1.4 | 27.3 |
| H11 | -0.761 | 0.019 | 1.410 | -89.1 | 15.1 | 178.6 |
| H12 | -2.114 | -0.235 | -0.340 | -184.4 | -65.5 | -5.9 |
| H13 | -1.401 | 1.470 | -2.219 | -13.6 | 19.4 | -35.7 |
| H14 | 2.331 | 1.895 | -0.491 | -50.7 | -63.2 | 19.9 |
| H15 | 1.748 | 0.425 | 1.423 | -63.5 | -34.7 | -26.3 |

OOCCCc1ccccc1

Energy above the relaxed shape: 10.6 kcal/mol

| atom | x (Å) | y (Å) | z (Å) | Fx (kcal/mol/Å) | Fy (kcal/mol/Å) | Fz (kcal/mol/Å) |
| --- | --- | --- | --- | --- | --- | --- |
| O1 | 1.632 | 1.622 | -0.402 | 8.6 | 0.8 | 3.3 |
| O2 | 2.129 | 0.312 | -0.721 | 11.4 | -6.9 | -10.4 |
| C3 | 2.590 | -0.283 | 0.468 | -6.5 | 19.0 | 26.3 |
| C4 | 1.473 | -0.564 | 1.488 | 22.1 | -62.8 | -35.7 |
| C5 | 0.313 | -1.385 | 0.860 | -21.2 | 14.0 | 33.7 |
| C6 | -0.680 | -0.550 | 0.096 | 11.7 | -0.2 | -28.6 |
| C7 | -1.458 | 0.387 | 0.744 | -38.4 | 28.7 | -18.4 |
| C8 | -2.385 | 1.230 | 0.047 | 75.9 | -79.0 | -43.0 |
| C9 | -2.443 | 1.119 | -1.358 | -6.2 | 14.0 | 6.7 |
| C10 | -1.645 | 0.227 | -2.065 | 31.2 | -35.8 | 65.1 |
| C11 | -0.757 | -0.636 | -1.311 | -20.4 | 16.6 | -16.9 |
| H12 | 0.704 | 1.412 | -0.473 | -18.7 | 5.4 | 0.2 |
| H13 | 3.345 | 0.363 | 0.952 | -2.9 | -5.6 | -7.8 |
| H14 | 3.056 | -1.198 | 0.134 | 2.5 | -7.1 | -2.4 |
| H15 | 1.920 | -1.195 | 2.273 | -1.6 | 7.9 | -2.3 |
| H16 | 1.114 | 0.308 | 1.915 | -15.3 | 39.8 | 18.8 |
| H17 | -0.244 | -1.837 | 1.721 | 10.5 | 1.8 | -17.5 |
| H18 | 0.655 | -2.164 | 0.209 | 10.3 | -12.3 | -3.6 |
| H19 | -1.406 | 0.482 | 1.805 | 2.2 | 0.2 | 14.6 |
| H20 | -2.933 | 1.901 | 0.559 | -41.8 | 48.5 | 34.8 |
| H21 | -3.103 | 1.790 | -1.899 | 0.0 | -3.4 | 0.6 |
| H22 | -1.683 | 0.087 | -3.106 | -3.7 | 4.1 | -25.3 |
| H23 | -0.125 | -1.367 | -1.844 | -9.4 | 12.3 | 7.7 |